Computed conformers (isolated molecules, atoms numbered as in the SMILES, hydrogens last, from a machine-learned potential, ±0.1 kcal/mol)

C=C[C@H]1C=C[C@@H](N)C=C1

conformer  shape                                 relative energy (kcal/mol)
1          C1-C2-C3-C4 118°; C5-C6-N7-H17 69°    0.00
2          C1-C2-C3-C4 -12°; C5-C6-N7-H17 69°    0.64
3          C1-C2-C3-C4 118°; C5-C6-N7-H17 -177°  2.20
4          C1-C2-C3-C4 -13°; C5-C6-N7-H17 -61°   3.18

C=C[C@H]1C=C[C@H](N)C=C1

conformer  shape                                relative energy (kcal/mol)
1          C1-C2-C3-C4 118°; C5-C6-N7-H17 -70°  0.00
2          C1-C2-C3-C4 -11°; C5-C6-N7-H17 -70°  0.76
3          C1-C2-C3-C4 117°; C5-C6-N7-H17 177°  2.31
4          C1-C2-C3-C4 -9°; C5-C6-N7-H17 62°    3.04

C=C[C@H]1C=C[C@H](OC(C)=O)C=C1

conformer  shape                                                 relative energy (kcal/mol)
1          C1-C2-C3-C4 119°; C5-C6-O7-C8 80°; C6-O7-C8-C9 -179°  0.00
2          C1-C2-C3-C4 -11°; C5-C6-O7-C8 79°; C6-O7-C8-C9 -179°  0.72
3          C1-C2-C3-C4 117°; C5-C6-O7-C8 -64°; C6-O7-C8-C9 180°  2.94
4          C1-C2-C3-C4 -11°; C5-C6-O7-C8 -64°; C6-O7-C8-C9 180°  3.52

C=C[C@H]1C=C[C@@H](Oc2ccccc2)C=C1

conformer  shape                                                relative energy (kcal/mol)
1          C1-C2-C3-C4 118°; C5-C6-O7-C8 -79°; C6-O7-C8-C9 2°   0.00
2          C1-C2-C3-C4 118°; C5-C6-O7-C8 -79°; C6-O7-C8-C9 2°   0.01
3          C1-C2-C3-C4 -13°; C5-C6-O7-C8 62°; C6-O7-C8-C9 7°    1.19
4          C1-C2-C3-C4 118°; C5-C6-O7-C8 65°; C6-O7-C8-C9 180°  1.24